**Tautomers (calculated, isolated molecules, 298.15 K, from a machine-learned potential, ±0.4 kcal/mol)**

{"tautomer_a": "N=C(O)c1cc[nH]c1", "tautomer_b": "NC(=O)c1cc[nH]c1", "delta_h_a_to_b_kcal_per_mol": -10.9, "delta_g_a_to_b_kcal_per_mol": -11.3}
{"tautomer_a": "NC(=O)C1C=CN=C1", "tautomer_b": "NC(=O)c1cc[nH]c1", "delta_h_a_to_b_kcal_per_mol": -20.2, "delta_g_a_to_b_kcal_per_mol": -20.2}
{"tautomer_a": "N=C(O)C1C=CN=C1", "tautomer_b": "NC(=O)c1cc[nH]c1", "delta_h_a_to_b_kcal_per_mol": -32.5, "delta_g_a_to_b_kcal_per_mol": -32.7}